Isomers of C5H5F5O, calculated (isolated molecules, 298.15 K, machine-learned potential, ±0.02 eV)

isomer,relative enthalpy (eV)
O=C[C@@H](CC(F)(F)F)C(F)F,0.000
O=C[C@@H](CC(F)F)C(F)(F)F,0.014
FC(F)CO/C=C/C(F)(F)F,0.804